## Calculated acidities of C=CC(OC=CN)C1CCC1 (isolated molecules, 298.15 K, ±2 kJ/mol)

| ion formed | atom | deprotonation enthalpy (kJ/mol) |
| --- | --- | --- |
| C=CC(OC=C[NH-])C1CCC1 | N | 1563 |